Computed bonds broken and formed (gas phase, 298.15 K, bond dissociation enthalpies in kcal/mol, machine-learned potential, ±0.5 kcal/mol)

CCc1cc[nH]c(=O)c1 + ammonia (N) -> NCc1cc[nH]c(=O)c1 + methane (C): ΔH 6.7 kcal/mol
  broken: C-C in CCc1cc[nH]c(=O)c1 78.2, N-H in ammonia (N) 107.2
  formed: C-N in NCc1cc[nH]c(=O)c1 74.0, C-H in methane (C) 104.7